Calculated isomers (gas phase, 298.15 K)

**C10H7N3O5S (±0.3 kcal/mol)**

| isomer | relative enthalpy (kcal/mol) |
| --- | --- |
| O=Cc1ccc(S(=O)(=O)c2conn2)c(/C=N/O)c1 | 0.0 |
| O=Cc1ccc(S(=O)(=O)c2conn2)c(/C=N\O)c1 | 1.3 |

**C6H13OPSi (±0.4 kcal/mol)**

| isomer | relative enthalpy (kcal/mol) |
| --- | --- |
| CP(C)CC(=O)/C=C\[SiH3] | 0.0 |
| CP(C)/C=C\[C@H]([SiH3])C=O | 6.6 |

**C8H14S2 (±0.5 kcal/mol)**

| isomer | relative enthalpy (kcal/mol) |
| --- | --- |
| C1CS[C@H]2CCSC[C@@H]2C1 | 0.0 |
| C1CC[C@H]2SCSC[C@@H]2C1 | 1.1 |
| C1CS[C@@H]2SCCC[C@@H]2C1 | 1.8 |
| C1CS[C@H]2CSCC[C@H]2C1 | 2.5 |
| C=C(C)CSSCC(=C)C | 27.1 |
| C=C[C@H](S/C=C\S)C(C)C | 35.0 |
| C=C(C)CSSCC1CC1 | 37.2 |
| C=C[C@H](CC)S/C=C\SC | 38.3 |
| C=CCSSCC1CCC1 | 38.5 |
| CC#CCSSCC(C)C | 40.9 |
| C#CCCSSCC(C)C | 43.4 |
| C#CCSSCC(C)(C)C | 43.7 |

**C14H16ClN3O2S2 (±0.3 kcal/mol)**

| isomer | relative enthalpy (kcal/mol) |
| --- | --- |
| CS[C@](N)(Cl)c1ccc(C#C[C@@H]2CCCSC2)nc1[N+](=O)[O-] | 0.0 |
| CS[C@](N)(Cl)c1ccc(C#C[C@H]2CCCSC2)nc1[N+](=O)[O-] | 0.0 |

**C8H7F3O (±0.2 kcal/mol)**

| isomer | relative enthalpy (kcal/mol) |
| --- | --- |
| CC#C/C=C\[C@H](C=O)C(F)(F)F | 0.0 |
| CC#C/C=C/[C@H](C=O)C(F)(F)F | 1.0 |

**C12H17NO5S (±0.3 kcal/mol)**

| isomer | relative enthalpy (kcal/mol) |
| --- | --- |
| C[C@]1(C(=O)NC(=O)O[C@H]2C[C@H]2O)CCCS[C@H]1C=O | 0.0 |
| C[C@]1(C(=O)NC(=O)O[C@@H]2C[C@H]2O)CCCS[C@H]1C=O | 0.6 |
| C[C@]1(C(=O)NC(=O)O[C@H]2C[C@@H]2O)CCCS[C@H]1C=O | 0.7 |
| C[C@]1(C(=O)NC(=O)O[C@H]2C[C@@H]2O)CCCS[C@@H]1C=O | 1.0 |

**C8H11NO4 (±0.2 kcal/mol)**

| isomer | relative enthalpy (kcal/mol) |
| --- | --- |
| C=C[C@H](O/C=C\OC(C)=O)C(N)=O | 0.0 |
| C=C[C@H](O/C=C/OC(C)=O)C(N)=O | 3.3 |

**C7H11F2NO (±0.2 kcal/mol)**

| isomer | relative enthalpy (kcal/mol) |
| --- | --- |
| C=C[C@H](N)OC/C=C/C(F)F | 0.0 |
| C=C[C@H](N)OC/C=C\C(F)F | 0.8 |